Heats of reaction (calculated, isolated molecules, 298.15 K, ±0.8 kcal/mol):

| reaction | type | heat of reaction (kcal/mol) | Gibbs energy of reaction (kcal/mol) |
| --- | --- | --- | --- |
| CN(C)C1C(=O)NC(=O)C1(N)Cl + Cl (hydrogen chloride) = CN(C)C1C(=O)NC(=O)C1N + ClCl (chlorine) | reverse of the chlorination of a saturated carbon | 31.4 | 30.2 |
| CN(C)C1(Cl)C(=O)NC(=O)C1N + Cl (hydrogen chloride) = CN(C)C1C(=O)NC(=O)C1N + ClCl (chlorine) | reverse of the chlorination of a saturated carbon | 32.5 | 31.7 |
| COC(=O)C1(Cl)C(=O)NC(=O)C1C(=O)O + Cl (hydrogen chloride) = COC(=O)C1C(=O)NC(=O)C1C(=O)O + ClCl (chlorine) | reverse of the chlorination of a saturated carbon | 20.0 | 19.1 |
| CNC(=O)C1C(=O)NC(=O)C1C(=O)OC + O (water) = COC(=O)C1C(=O)NC(=O)C1C(=O)O + CN (methylamine) | reverse of the condensation of the acid with methylamine | 10.9 | 10.5 |
| CC1C(=O)NC(=O)C1C(=O)O + COC=O (methyl formate) = COC(=O)C1C(=O)NC(=O)C1C(=O)O + C (methane) | reverse of the exchange of groups with methane | -5.9 | -3.8 |
| O=C(O)C1C(=O)NC(=O)C1C(=O)OCCl + Cl (hydrogen chloride) = COC(=O)C1C(=O)NC(=O)C1C(=O)O + ClCl (chlorine) | reverse of the chlorination of a saturated carbon | 26.8 | 25.9 |
| COC(=O)C1CC(=O)NC1=O + O=C=O (carbon dioxide) = COC(=O)C1C(=O)NC(=O)C1C(=O)O | reverse of the loss of carbon dioxide | 8.0 | 19.4 |
| COC(=O)C1C(=O)NC(=O)C1C + O=CO (formic acid) = COC(=O)C1C(=O)NC(=O)C1C(=O)O + C (methane) | reverse of the exchange of groups with methane | -6.4 | -3.8 |
| CO (methanol) + O=C(O)C1C(=O)NC(=O)C1C(=O)O = COC(=O)C1C(=O)NC(=O)C1C(=O)O + O (water) | reverse of the hydrolysis of the C(=O)-O bond | -6.0 | -4.8 |
| COC(=O)C1C(=O)NC(=O)C1C(=O)OC + O (water) = COC(=O)C1C(=O)NC(=O)C1C(=O)O + CO (methanol) | reverse of the esterification with methanol | 4.6 | 3.6 |